**Tautomers, calculated (isolated molecules, 298.15 K, ±1.5 kJ/mol)**

tautomer A	tautomer B	ΔH (A to B) (kJ/mol)	ΔG (A to B) (kJ/mol)
CC(C)(CN)C(N)=O	CC(C)(CN)C(=N)O	46.2	48.3